Enthalpies of homolysis of OC(O)(S)CBr, computed (gas phase, 298.15 K, some bonds left out, from a machine-learned potential, ±1.8 kJ/mol)

bond: radicals formed, enthalpy of homolysis (kJ/mol)
O-H: [O]C(O)(S)CBr + [H], 442
C-H: OC(O)(S)[CH]Br + [H], 423
C-O: [OH] + O[C](S)CBr, 386
S-H: OC(O)([S])CBr + [H], 373
C-C: O[C](O)S + [CH2]Br, 361
C-Br: [CH2]C(O)(O)S + [Br], 296